Calculated positions (Å) and forces (eV/Å, ±0.009), distorted molecules. Atoms in the order of the SMILES, hydrogens last

## C=C/C=C\C=C/O

Energy above the relaxed shape: 2.04 eV

15
positions, forces
C -0.74 0.96 -2.84 -1.70 -0.18 -5.47
C -0.38 0.73 -1.62 3.28 2.72 3.91
C -0.51 -0.44 -0.85 -2.82 -3.60 -0.73
C -0.16 -0.76 0.43 0.14 4.52 -2.91
C 0.48 0.17 1.29 3.19 3.92 -3.50
C 1.07 -0.06 2.43 0.32 0.57 5.90
O 0.72 -1.13 3.30 0.04 -0.27 -2.37
H -1.31 0.11 -3.41 1.05 1.78 1.08
H -0.49 1.89 -3.50 -0.53 -1.86 1.80
H 0.25 1.50 -1.06 -0.96 -0.59 -1.10
H -1.17 -1.20 -1.42 1.43 0.79 1.16
H -0.34 -1.67 0.78 -1.10 -4.10 1.37
H 1.04 1.19 0.75 -2.14 -2.88 1.53
H 1.59 0.75 3.10 -0.82 -1.76 -1.87
H 0.29 -1.81 2.71 0.62 0.94 1.18

## N#CC1=CCC[C@H]1CO

Energy above the relaxed shape: 0.26 eV

18
positions, forces
N -0.64 2.09 2.80 -0.19 1.29 2.45
C -0.62 1.59 1.78 0.44 -1.64 -2.70
C -0.49 0.87 0.55 -0.65 0.25 -1.12
C -0.45 1.44 -0.69 0.37 -2.36 1.56
C -0.28 0.38 -1.76 -3.13 0.58 0.63
C -0.61 -0.93 -1.02 0.43 0.20 -0.17
C -0.43 -0.66 0.46 0.46 0.46 1.46
C 0.93 -1.13 1.05 0.15 0.93 -0.41
O 2.02 -0.60 0.30 0.03 0.03 -0.05
H -0.46 2.46 -0.83 -0.04 1.74 -0.44
H -0.99 0.60 -2.59 0.53 -0.30 0.38
H 0.68 0.41 -2.13 2.26 -0.02 -0.95
H -1.62 -1.22 -1.20 -0.50 -0.11 -0.20
H 0.04 -1.72 -1.37 0.10 -0.27 0.00
H -1.20 -1.10 1.13 0.17 0.09 -0.55
H 1.05 -2.19 0.96 -0.17 -0.47 0.11
H 1.01 -0.82 2.09 -0.12 -0.20 -0.08
H 2.08 0.35 0.43 -0.14 -0.19 0.07

## COc1ccc(CCCF)cc1

Energy above the relaxed shape: 0.59 eV

25
positions, forces
C 1.64 2.78 -2.75 1.52 -1.19 0.45
O 1.03 1.51 -2.91 -0.55 -0.28 0.27
C 0.38 0.97 -1.82 1.09 0.98 -0.42
C 0.32 1.53 -0.56 1.59 1.96 -1.99
C -0.32 0.89 0.43 -0.53 0.81 3.83
C -0.91 -0.33 0.27 -1.13 -0.28 -0.67
C -1.63 -1.03 1.39 0.31 -2.02 -1.35
C -0.73 -2.15 1.94 -1.15 -0.21 2.53
C 0.54 -1.65 2.61 0.55 -0.45 -1.77
F 0.28 -0.79 3.62 -0.30 0.65 0.55
C -0.87 -0.86 -1.03 -1.04 -2.14 2.07
C -0.19 -0.27 -2.01 0.41 -0.83 -4.19
H 2.09 3.00 -3.73 -0.27 0.10 0.50
H 0.93 3.53 -2.45 -0.39 0.55 0.10
H 2.46 2.68 -1.98 -0.74 0.43 -0.77
H 0.82 2.50 -0.39 -0.36 -0.45 0.07
H -0.35 1.39 1.44 0.02 -0.70 -1.19
H -2.56 -1.53 1.02 0.68 0.71 0.31
H -1.85 -0.38 2.19 -0.44 0.94 0.84
H -0.46 -2.87 1.21 0.25 -0.45 -0.81
H -1.32 -2.71 2.73 0.54 0.54 -0.86
H 1.11 -2.48 3.02 -0.02 0.04 -0.11
H 1.14 -1.14 1.82 -0.10 -0.15 0.79
H -1.35 -1.84 -1.16 0.21 0.51 -0.20
H -0.12 -0.74 -3.07 -0.14 0.94 2.02

## COC(=O)CC(=O)/C=C(/O)CC(C)=O

Energy above the relaxed shape: 7.46 eV

26
positions, forces
C -1.88 1.51 4.20 4.85 -2.95 0.06
O -1.99 0.81 2.86 -1.06 -3.75 5.42
C -2.17 1.48 1.85 2.11 10.24 1.29
O -2.00 2.78 2.07 -1.52 -3.85 -2.57
C -2.37 0.85 0.61 -0.75 0.36 -4.71
C -1.10 0.19 0.06 5.03 4.63 3.79
O -0.02 0.64 0.77 -3.89 -2.95 -3.53
C -1.13 -0.48 -1.17 -3.47 0.67 1.04
C -0.19 -1.04 -1.89 6.44 6.40 8.85
O -0.41 -1.73 -2.81 1.96 -7.40 -10.81
C 1.32 -0.78 -1.36 -1.38 -9.50 -2.25
C 2.39 -1.49 -2.35 3.87 7.19 5.24
C 3.91 -0.96 -2.00 -11.33 0.83 10.52
O 2.33 -1.93 -3.42 -2.92 -3.43 -4.84
H -1.86 0.53 4.86 -0.07 2.31 -1.07
H -0.74 1.95 4.14 -3.04 -0.90 0.42
H -2.55 2.25 4.60 -0.67 0.09 -1.04
H -3.06 0.05 0.69 -1.30 -0.49 0.05
H -2.75 1.69 -0.17 0.78 -2.17 1.72
H -2.11 -0.63 -1.62 -0.37 0.04 0.30
H 0.54 -2.01 -3.35 -2.98 0.93 1.69
H 1.62 0.09 -0.99 1.01 3.78 1.27
H 1.47 -1.62 -0.51 -0.67 2.02 -1.12
H 4.52 -1.40 -2.45 9.61 -6.98 -7.88
H 4.00 0.02 -1.98 -0.01 4.56 -0.50
H 4.09 -1.24 -0.90 -0.24 0.33 -1.36

## N[C@](O)(Cc1ccccc1)C1CC1

Energy above the relaxed shape: 2.20 eV

28
positions, forces
N 0.94 2.68 -0.94 2.20 2.66 -4.10
C 0.70 1.45 -0.45 -0.89 -2.68 1.61
O 2.01 0.75 -0.22 -2.98 -2.06 0.33
C -0.17 0.65 -1.48 -1.08 -0.91 4.96
C -0.55 -0.76 -0.99 2.12 2.51 -2.05
C 0.36 -1.72 -1.28 -2.13 -3.22 1.22
C 0.06 -3.07 -0.93 3.40 0.36 -1.63
C -1.05 -3.31 -0.24 -1.10 -4.71 2.12
C -1.87 -2.30 0.16 -2.70 -0.71 0.71
C -1.69 -1.06 -0.33 -1.26 2.69 1.87
C -0.10 1.69 0.90 5.05 -2.84 -1.77
C 0.75 2.04 2.04 2.74 3.02 2.65
C 0.12 0.74 2.05 -5.15 0.73 1.45
H 1.57 3.19 -0.34 0.02 0.21 0.35
H 1.50 2.61 -1.89 -1.46 0.13 2.28
H 1.68 -0.21 -0.05 1.31 2.15 -0.34
H -1.07 1.18 -1.58 -1.46 1.12 -0.09
H 0.27 0.68 -2.37 2.04 -0.35 -3.54
H 1.17 -1.55 -1.86 2.52 0.78 -1.55
H 0.81 -3.88 -1.18 -1.13 1.05 0.27
H -1.27 -4.41 0.12 0.38 2.29 -0.78
H -2.78 -2.52 0.75 0.67 0.05 -0.26
H -2.32 -0.23 0.06 0.24 -0.74 -0.67
H -0.97 2.15 0.79 -3.38 1.71 -0.44
H 1.89 2.00 2.00 -1.75 0.23 -0.55
H 0.42 2.86 2.74 0.21 -1.21 -0.85
H 0.67 -0.09 1.90 1.68 -2.43 -0.43
H -0.84 0.59 2.66 1.84 0.16 -0.78

## CO/C(COC(F)(F)F)=N\C[Si](C)(C)C

Energy above the relaxed shape: 0.60 eV

31
positions, forces
C -2.67 1.84 0.27 -1.05 2.64 1.88
O -1.46 1.33 -0.07 2.58 -1.01 -1.06
C -0.45 1.26 0.83 -1.54 0.34 1.54
C -0.85 1.32 2.29 0.89 -0.86 1.25
O -1.80 0.27 2.69 0.89 0.68 -0.49
C -1.23 -0.93 3.03 0.24 2.55 -0.57
F -2.23 -1.69 3.31 -0.80 -1.50 1.11
F -0.37 -0.77 4.04 -0.39 -0.52 0.41
F -0.54 -1.46 2.05 0.62 -0.58 -0.91
N 0.77 1.16 0.57 -0.35 -0.19 -0.45
C 1.10 1.11 -0.82 2.68 0.34 -0.80
Si 1.26 -0.65 -1.50 0.65 0.25 0.78
C 2.38 -1.63 -0.36 -0.31 0.33 0.37
C -0.41 -1.39 -1.59 -0.21 -1.77 2.05
C 2.01 -0.57 -3.18 0.47 1.47 -1.08
H -3.25 1.85 -0.61 -0.90 -0.30 -1.11
H -3.16 1.30 1.07 -0.14 -0.16 0.03
H -2.62 2.95 0.57 0.10 -1.31 -0.18
H 0.10 1.23 2.88 -1.07 0.16 -0.60
H -1.36 2.24 2.58 0.00 0.03 -0.21
H 0.49 1.70 -1.49 -0.61 0.22 -0.02
H 2.14 1.57 -0.92 -1.02 -0.58 0.03
H 2.45 -2.67 -0.67 0.09 -0.30 -0.19
H 3.40 -1.22 -0.31 -0.22 -0.06 0.02
H 1.96 -1.64 0.66 0.22 0.11 -0.28
H -0.36 -2.43 -1.94 -0.01 0.35 -0.01
H -1.05 -0.85 -2.21 -1.02 0.84 -1.02
H -0.90 -1.45 -0.56 0.61 0.18 -1.11
H 2.11 -1.55 -3.62 -0.05 -0.52 -0.18
H 1.39 0.05 -3.88 0.59 -0.58 0.67
H 3.05 -0.13 -3.18 -0.91 -0.29 0.12

## Cc1ccc(C[C@H](C#N)Oc2ccccc2)cc1

Energy above the relaxed shape: 7.81 eV

33
positions, forces
C 4.79 3.11 -0.73 -4.43 2.46 -2.57
C 3.41 2.52 -0.24 4.25 -4.27 0.89
C 3.46 1.13 0.35 4.51 3.99 -2.19
C 2.35 0.72 0.96 3.41 -7.81 0.87
C 1.16 1.25 0.84 -4.78 4.58 1.38
C -0.09 0.59 1.45 -0.45 3.23 -1.54
C -0.82 -0.20 0.38 1.63 3.89 -0.50
C -1.31 0.77 -0.73 16.27 -22.89 29.13
N -1.72 1.30 -1.43 -16.23 21.72 -28.05
O -1.77 -0.86 1.01 -1.55 0.38 1.96
C -2.46 -1.72 0.31 -2.97 -4.37 -0.06
C -2.20 -2.22 -0.92 2.85 1.48 -3.40
C -2.87 -3.28 -1.53 -1.90 -1.93 -0.11
C -3.87 -4.06 -0.86 5.98 10.22 5.74
C -4.22 -3.51 0.46 1.45 -1.90 -1.82
C -3.45 -2.47 1.00 -0.71 0.07 2.09
C 1.09 2.63 0.44 -2.06 -0.12 -2.04
C 2.23 3.13 -0.20 -0.91 4.96 -1.42
H 5.18 3.77 0.00 0.96 -0.10 0.93
H 5.37 2.42 -1.24 1.22 -1.10 0.12
H 4.54 3.90 -1.60 0.25 -1.57 1.70
H 4.55 0.60 0.30 -3.08 1.06 0.43
H 2.56 -0.44 1.31 -1.31 2.86 -0.34
H 0.26 0.04 2.23 0.65 -2.35 1.86
H -0.78 1.33 1.95 0.79 -0.62 -1.05
H -0.12 -0.83 -0.06 1.17 -1.30 -1.05
H -1.37 -1.75 -1.60 -1.69 -0.75 1.40
H -2.71 -3.52 -2.59 0.39 0.23 0.61
H -4.41 -4.67 -1.28 -5.23 -6.62 -4.31
H -4.89 -4.18 1.02 0.29 1.10 0.19
H -3.53 -2.27 2.12 -0.18 0.01 -1.44
H 0.07 3.23 0.29 2.45 -1.70 0.74
H 2.34 4.24 -0.78 -1.08 -2.82 1.85